Relaxed molecules, calculated positions (Å). Atoms in the order of the SMILES, hydrogens last

**ClCC/N=C\Br**

Angles: Cl1–C2–C3 110°, C2–C3–N4 109°, C3–N4–C5 122°, N4–C5–Br6 125°

atom x y z
Cl1 -2.60 -0.03 -1.50
C2 -1.15 0.77 -0.84
C3 -0.29 -0.24 -0.11
N4 0.88 0.43 0.41
C5 1.75 -0.18 1.05
Br6 1.72 -2.07 1.46
H7 -1.48 1.55 -0.16
H8 -0.61 1.22 -1.67
H9 -0.86 -0.71 0.70
H10 0.01 -1.04 -0.80
H11 2.63 0.29 1.46

**CC#C/C=N/OC(=O)CC(C)(C)C**

Angles: C1–C2–C3 179°, C2–C3–C4 177°, C3–C4–N5 119°, C4–N5–O6 108°, N5–O6–C7 113°, O6–C7–O8 124°, O6–C7–C9 109°, O8–C7–C9 127°, C7–C9–C10 112°, C9–C10–C11 110°, C9–C10–C12 111°, C9–C10–C13 107°, C11–C10–C12 110°, C11–C10–C13 109°, C12–C10–C13 109°

atom x y z
C1 2.90 1.68 -5.69
C2 2.16 1.62 -4.43
C3 1.57 1.55 -3.38
C4 0.81 1.50 -2.18
N5 1.29 0.88 -1.16
O6 0.35 0.98 -0.12
C7 0.75 0.32 1.02
O8 1.80 -0.23 1.14
C9 -0.35 0.40 2.05
C10 -1.18 -0.90 2.12
C11 -1.75 -1.24 0.75
C12 -0.33 -2.06 2.63
C13 -2.33 -0.64 3.10
H14 3.87 2.14 -5.53
H15 2.35 2.28 -6.42
H16 3.05 0.69 -6.09
H17 -0.16 1.99 -2.14
H18 -1.00 1.24 1.81
H19 0.12 0.58 3.01
H20 -2.41 -2.11 0.82
H21 -0.96 -1.47 0.03
H22 -2.34 -0.41 0.34
H23 -0.94 -2.96 2.69
H24 0.51 -2.25 1.97
H25 0.06 -1.84 3.62
H26 -1.95 -0.37 4.08
H27 -2.94 -1.54 3.20
H28 -2.97 0.17 2.75